## Conformers (calculated, isolated molecules, atoms numbered as in the SMILES, hydrogens last, from a machine-learned potential, ±0.4 kJ/mol)

### CCCOC(=O)NC[N+](=O)[O-]

| conformer | shape | ΔE (kJ/mol) |
| --- | --- | --- |
| 1 | C1-C2-C3-O4 -179°; C2-C3-O4-C5 -83°; C3-O4-C5-O6 -3°; O4-C5-N7-C8 -166°; C5-N7-C8-N9 76° | 0.00 |
| 2 | C1-C2-C3-O4 179°; C2-C3-O4-C5 83°; C3-O4-C5-O6 1°; O4-C5-N7-C8 -166°; C5-N7-C8-N9 77° | 0.62 |
| 3 | C1-C2-C3-O4 64°; C2-C3-O4-C5 -177°; C3-O4-C5-O6 0°; O4-C5-N7-C8 -167°; C5-N7-C8-N9 77° | 0.82 |
| 4 | C1-C2-C3-O4 63°; C2-C3-O4-C5 -179°; C3-O4-C5-O6 1°; O4-C5-N7-C8 166°; C5-N7-C8-N9 -76° | 0.89 |
| 5 | C1-C2-C3-O4 180°; C2-C3-O4-C5 179°; C3-O4-C5-O6 0°; O4-C5-N7-C8 166°; C5-N7-C8-N9 -76° | 1.17 |

### CNN(/C=N/[C@H]1[C@@H](N(C)C)[C@@H](C(C)C)C[C@@H]1P(C)C)c1ncon1

| conformer | shape | ΔE (kJ/mol) |
| --- | --- | --- |
| 1 | C1-N2-N3-C4 -93°; N2-N3-C4-N5 1°; C4-N5-C6-C7 114°; C6-C7-N8-C9 48°; C7-C11-C12-C13 -180° | 0.00 |
| 2 | C1-N2-N3-C4 104°; N2-N3-C4-N5 -4°; C4-N5-C6-C7 118°; C6-C7-N8-C9 49°; C7-C11-C12-C13 -57°; hydrogen bond N2-H···N5 2.18 Å | 1.04 |
| 3 | C1-N2-N3-C4 103°; N2-N3-C4-N5 -3°; C4-N5-C6-C7 123°; C6-C7-N8-C9 -83°; C7-C11-C12-C13 -57°; hydrogen bond N2-H···N5 2.18 Å | 5.05 |
| 4 | C1-N2-N3-C4 104°; N2-N3-C4-N5 -4°; C4-N5-C6-C7 120°; C6-C7-N8-C9 45°; C7-C11-C12-C13 -160°; hydrogen bond N2-H···N5 2.17 Å | 15.01 |
| 5 | C1-N2-N3-C4 -137°; N2-N3-C4-N5 -148°; C4-N5-C6-C7 118°; C6-C7-N8-C9 47°; C7-C11-C12-C13 -57° | 16.45 |

### CNN(/C=N\[C@H]1[C@H](N(C)C)[C@H](C(C)C)C[C@H]1P(C)C)c1ncon1

| conformer | shape | ΔE (kJ/mol) |
| --- | --- | --- |
| 1 | C1-N2-N3-C4 -89°; N2-N3-C4-N5 -30°; C4-N5-C6-C7 123°; C6-C7-N8-C9 75°; C7-C11-C12-C13 179° | 0.00 |
| 2 | C1-N2-N3-C4 125°; N2-N3-C4-N5 -31°; C4-N5-C6-C7 122°; C6-C7-N8-C9 79°; C7-C11-C12-C13 -75° | 10.72 |
| 3 | C1-N2-N3-C4 -118°; N2-N3-C4-N5 20°; C4-N5-C6-C7 131°; C6-C7-N8-C9 -68°; C7-C11-C12-C13 -169° | 15.46 |
| 4 | C1-N2-N3-C4 -127°; N2-N3-C4-N5 26°; C4-N5-C6-C7 131°; C6-C7-N8-C9 76°; C7-C11-C12-C13 51° | 16.46 |

### CNN(/C=N\[C@H]1[C@H](N(C)C)[C@H](C(C)C)C[C@@H]1P(C)C)c1ncon1

| conformer | shape | ΔE (kJ/mol) |
| --- | --- | --- |
| 1 | C1-N2-N3-C4 -112°; N2-N3-C4-N5 -7°; C4-N5-C6-C7 149°; C6-C7-N8-C9 -46°; C7-C11-C12-C13 156° | 0.00 |
| 2 | C1-N2-N3-C4 121°; N2-N3-C4-N5 -25°; C4-N5-C6-C7 130°; C6-C7-N8-C9 57°; C7-C11-C12-C13 168° | 1.74 |
| 3 | C1-N2-N3-C4 110°; N2-N3-C4-N5 -157°; C4-N5-C6-C7 119°; C6-C7-N8-C9 167°; C7-C11-C12-C13 175° | 8.21 |
| 4 | C1-N2-N3-C4 88°; N2-N3-C4-N5 40°; C4-N5-C6-C7 -86°; C6-C7-N8-C9 -32°; C7-C11-C12-C13 -77° | 24.24 |
| 5 | C1-N2-N3-C4 -127°; N2-N3-C4-N5 54°; C4-N5-C6-C7 121°; C6-C7-N8-C9 170°; C7-C11-C12-C13 -69° | 26.06 |

### CC(C)C[C@H](O)CC(F)(F)F

| conformer | shape | ΔE (kJ/mol) |
| --- | --- | --- |
| 1 | C1-C2-C4-C5 178°; C2-C4-C5-O6 -177°; C4-C5-O6-H22 178°; C4-C5-C7-C8 -168°; C5-C7-C8-F9 -57° | 0.00 |
| 2 | C1-C2-C4-C5 178°; C2-C4-C5-O6 -57°; C4-C5-O6-H22 57°; C4-C5-C7-C8 -68°; C5-C7-C8-F9 71° | 3.51 |
| 3 | C1-C2-C4-C5 177°; C2-C4-C5-O6 -59°; C4-C5-O6-H22 69°; C4-C5-C7-C8 -165°; C5-C7-C8-F9 55° | 4.59 |
| 4 | C1-C2-C4-C5 -63°; C2-C4-C5-O6 75°; C4-C5-O6-H22 175°; C4-C5-C7-C8 -163°; C5-C7-C8-F9 -178° | 4.61 |
| 5 | C1-C2-C4-C5 80°; C2-C4-C5-O6 -59°; C4-C5-O6-H22 -178°; C4-C5-C7-C8 -166°; C5-C7-C8-F9 -57° | 4.97 |

### CC(=O)NBCC(=O)O

| conformer | shape | ΔE (kJ/mol) |
| --- | --- | --- |
| 1 | C1-C2-N4-B5 -1°; C2-N4-B5-C6 -179°; N4-B5-C6-C7 -21°; B5-C6-C7-O8 50°; C6-C7-O9-H17 179°; hydrogen bond N4-H···O8 2.15 Å | 0.00 |
| 2 | C1-C2-N4-B5 -1°; C2-N4-B5-C6 -179°; N4-B5-C6-C7 -27°; B5-C6-C7-O8 -113°; C6-C7-O9-H17 -179° | 3.77 |
| 3 | C1-C2-N4-B5 0°; C2-N4-B5-C6 180°; N4-B5-C6-C7 -178°; B5-C6-C7-O8 91°; C6-C7-O9-H17 177° | 10.25 |
| 4 | C1-C2-N4-B5 -179°; C2-N4-B5-C6 0°; N4-B5-C6-C7 178°; B5-C6-C7-O8 -95°; C6-C7-O9-H17 -178° | 14.77 |